Enthalpies of isomers, calculated (gas phase, 298.15 K, ±0.2 kcal/mol)

C5H10O3:

| isomer | enthalpy above the lowest of these (kcal/mol) |
| --- | --- |
| COC/C=C/OCO | 0.0 |
| COC/C=C\OCO | 0.3 |

C5H6BrNO2S:

| isomer | enthalpy above the lowest of these (kcal/mol) |
| --- | --- |
| C=C[C@@H](S/C=C\Br)[N+](=O)[O-] | 0.0 |
| C=C[C@@H](S/C=C/Br)[N+](=O)[O-] | 1.0 |

C8H10O2:

| isomer | enthalpy above the lowest of these (kcal/mol) |
| --- | --- |
| C#CC/C=C/OCC(C)=O | 0.0 |
| C#CC/C=C\OCC(C)=O | 0.8 |

C5H6N2O3:

| isomer | enthalpy above the lowest of these (kcal/mol) |
| --- | --- |
| N#C/C(CCC(=O)O)=N/O | 0.0 |
| N#C/C(CCC(=O)O)=N\O | 0.0 |